Conformers of CC(=O)OCO[SiH2]c1ccc(C(F)(F)F)cc1 (computed, gas phase, atoms numbered as in the SMILES, hydrogens last, from a machine-learned potential, ±0.1 kcal/mol)

conformer: shape, ΔE (kcal/mol)
1: C1-C2-O4-C5 175°; C2-O4-C5-O6 -87°; O4-C5-O6-Si7 71°; C5-O6-Si7-C8 -75°; O6-Si7-C8-C9 -52°, 0.00
2: C1-C2-O4-C5 175°; C2-O4-C5-O6 -87°; O4-C5-O6-Si7 70°; C5-O6-Si7-C8 -74°; O6-Si7-C8-C9 -54°, 0.10
3: C1-C2-O4-C5 -179°; C2-O4-C5-O6 -77°; O4-C5-O6-Si7 99°; C5-O6-Si7-C8 36°; O6-Si7-C8-C9 -105°, 0.37
4: C1-C2-O4-C5 -176°; C2-O4-C5-O6 82°; O4-C5-O6-Si7 44°; C5-O6-Si7-C8 -76°; O6-Si7-C8-C9 -45°, 0.55
5: C1-C2-O4-C5 176°; C2-O4-C5-O6 -79°; O4-C5-O6-Si7 169°; C5-O6-Si7-C8 -55°; O6-Si7-C8-C9 -37°, 2.43